## Computed enthalpies of isomers (gas phase, 298.15 K)

### C14H10ClNO2 (±0.012 eV)

| isomer | relative enthalpy (eV) |
| --- | --- |
| O=[N+]([O-])/C=C/c1cccc(-c2ccc(Cl)cc2)c1 | 0.000 |
| O=[N+]([O-])/C=C\c1cccc(-c2ccc(Cl)cc2)c1 | 0.209 |

### C8H10O3 (±0.009 eV)

| isomer | relative enthalpy (eV) |
| --- | --- |
| C=C[C@@H](O)/C=C/C(=O)C(C)=O | 0.000 |
| C=C[C@@H](O)/C=C\C(=O)C(C)=O | 0.026 |

### C10H20N2 (±0.01 eV)

| isomer | relative enthalpy (eV) |
| --- | --- |
| C1CNCC[C@@H]2NCCC[C@@H]2C1 | 0.000 |
| C1CNCC[C@@H]2NCCC[C@H]2C1 | 0.031 |

### C6H8N2O2S (±0.02 eV)

| isomer | relative enthalpy (eV) |
| --- | --- |
| Cc1cccc(S(N)(=O)=O)n1 | 0.000 |
| Cc1ccncc1S(N)(=O)=O | 0.119 |
| COC(=O)CCc1csnn1 | 0.501 |
| OC[C@@H]1c2nnsc2C[C@H]1O | 1.089 |

### C4H6N2O3 (±0.018 eV)

| isomer | relative enthalpy (eV) |
| --- | --- |
| NCC(=O)C(=O)C(N)=O | 0.000 |
| N#C[C@@H](CO)C[N+](=O)[O-] | 2.994 |

### C6H12O5S (±0.02 eV)

| isomer | relative enthalpy (eV) |
| --- | --- |
| CC(=O)OC[C@@H](O)CS(C)(=O)=O | 0.000 |
| COC(=O)C[C@@H](O)CS(C)(=O)=O | 0.035 |
| CC(=O)C[C@@H](O)COS(C)(=O)=O | 0.235 |
| COCCOC(=O)CS(C)(=O)=O | 0.764 |
| O=S(=O)(O)OC[C@@H](O)CC1CC1 | 0.911 |
| COC(CC(=O)O)(OC)[S@@](C)=O | 1.028 |

### C7H9NO (±0.008 eV)

| isomer | relative enthalpy (eV) |
| --- | --- |
| C#CC/C=N/C[C@@H]1CO1 | 0.000 |
| C#CC/C=N\C[C@@H]1CO1 | 0.110 |

### C6H8N4O2 (±0.01 eV)

| isomer | relative enthalpy (eV) |
| --- | --- |
| CC(=O)N/C(=N\O)n1ccnc1 | 0.000 |
| CC(=O)N/C(=N/O)n1ccnc1 | 0.087 |